**Computed conformers of C#C[C@H]1C[C@H]2CN[C@H]2C[C@H]1C(=O)OC (isolated molecules, atoms numbered as in the SMILES, hydrogens last, from a machine-learned potential, ±0.4 kJ/mol)**

{"conformer": "1", "shape": "C9-C10-C11-O12 -1°; C10-C11-O13-C14 -179°", "relative_energy_kj_per_mol": 0.0}
{"conformer": "2", "shape": "C9-C10-C11-O12 -179°; C10-C11-O13-C14 178°", "relative_energy_kj_per_mol": 3.0}
{"conformer": "3", "shape": "C9-C10-C11-O12 7°; C10-C11-O13-C14 -175°", "relative_energy_kj_per_mol": 5.6}
{"conformer": "4", "shape": "C9-C10-C11-O12 50°; C10-C11-O13-C14 -176°", "relative_energy_kj_per_mol": 8.2}
{"conformer": "5", "shape": "C9-C10-C11-O12 1°; C10-C11-O13-C14 -178°", "relative_energy_kj_per_mol": 8.5}